## Calculated isomers of C15H18 (isolated molecules, 298.15 K, machine-learned potential, ±0.011 eV)

| isomer | relative enthalpy (eV) |
| --- | --- |
| C#C[C@H]1CCCC[C@H]1Cc1ccccc1 | 0.013 |
| C#C[C@H]1CCCC[C@@H]1Cc1ccccc1 | 0.000 |